# Conformers of CO/N=C\C=C\c1cccs1 (computed, gas phase, atoms numbered as in the SMILES, hydrogens last, from a machine-learned potential, ±0.4 kJ/mol)

| conformer | shape | relative energy (kJ/mol) |
| --- | --- | --- |
| 1 | C1-O2-N3-C4 179°; N3-C4-C5-C6 -180°; C5-C6-C7-C8 -180° | 0.0 |
| 2 | C1-O2-N3-C4 180°; N3-C4-C5-C6 -180°; C5-C6-C7-C8 -1° | 4.2 |
| 3 | C1-O2-N3-C4 -179°; N3-C4-C5-C6 0°; C5-C6-C7-C8 -179° | 9.8 |